# Conformers (calculated, gas phase, atoms numbered as in the SMILES, hydrogens last, ±0.4 kJ/mol)

## CC[C@@H]1CO[C@@H](C=O)C1

conformer  shape                                energy above the lowest (kJ/mol)
1          C1-C2-C3-C4 -179°; O5-C6-C7-O8 154°  0.0
2          C1-C2-C3-C4 -63°; O5-C6-C7-O8 154°   0.3
3          C1-C2-C3-C4 -73°; O5-C6-C7-O8 -148°  2.5
4          C1-C2-C3-C4 -72°; O5-C6-C7-O8 149°   3.5
5          C1-C2-C3-C4 -176°; O5-C6-C7-O8 160°  5.1

## CC[C@@H]1CO[C@H](C=O)C1

conformer  shape                                 energy above the lowest (kJ/mol)
1          C1-C2-C3-C4 180°; O5-C6-C7-O8 152°    0.0
2          C1-C2-C3-C4 -63°; O5-C6-C7-O8 149°    0.1
3          C1-C2-C3-C4 176°; O5-C6-C7-O8 -161°   0.5
4          C1-C2-C3-C4 -74°; O5-C6-C7-O8 -162°   1.0
5          C1-C2-C3-C4 -178°; O5-C6-C7-O8 -148°  1.3